A distorted molecule, calculated positions (Å) and forces (meV/Å, ±9). Atoms in the order of the SMILES, hydrogens last

C=CO[C@H](C=O)/C=C/[Si](C)(C)C:

Energy above the relaxed shape: 6477 meV

C1: at (1.327, -3.024, 1.195); force (2424, 4251, 5593)
C2: at (1.814, -1.985, 2.126); force (-2683, -6499, -9724)
O3: at (2.189, -0.815, 1.855); force (234, 4692, -2095)
C4: at (2.308, -0.413, 0.433); force (4100, 584, 1602)
C5: at (3.407, 0.745, 0.676); force (669, 337, -9704)
O6: at (3.973, 1.186, -0.508); force (-2479, -2077, 7108)
C7: at (1.232, 0.195, -0.411); force (-6860, -3154, 9907)
C8: at (-0.151, 0.136, 0.221); force (6958, -130, 2127)
Si9: at (-1.566, 0.750, -0.559); force (-3524, 1289, -3606)
C10: at (-1.108, 1.255, -2.458); force (9864, -2119, 6666)
C11: at (-2.880, -0.664, -0.735); force (3367, 1018, 5133)
C12: at (-2.357, 2.291, 0.336); force (-676, -1252, -1509)
H13: at (0.929, -3.890, 1.632); force (-303, -956, 253)
H14: at (1.254, -2.763, 0.226); force (-277, 249, -3222)
H15: at (1.592, -2.128, 3.021); force (-1065, -1287, 8071)
H16: at (2.790, -1.327, -0.005); force (-258, 1079, -213)
H17: at (3.393, 1.281, 1.587); force (509, 504, 1021)
H18: at (1.407, 0.433, -1.329); force (1067, 1431, -5468)
H19: at (-0.219, -0.050, 1.455); force (574, 74, -3485)
H20: at (-0.277, 2.129, -2.372); force (-1911, -2038, -530)
H21: at (-0.687, 0.346, -2.927); force (-145, 660, 33)
H22: at (-1.883, 1.548, -2.842); force (-8130, 3260, -4508)
H23: at (-2.553, -1.482, -1.254); force (1063, -2112, -1149)
H24: at (-3.684, -0.301, -1.173); force (-4008, 1753, -1914)
H25: at (-3.113, -0.946, 0.353); force (52, 105, -1559)
H26: at (-2.544, 2.035, 1.363); force (-164, -31, 557)
H27: at (-1.567, 3.029, 0.300); force (-259, 613, -72)
H28: at (-3.360, 2.592, -0.154); force (1860, -243, 690)